A distorted molecule: calculated positions (Å) and forces (meV/Å, ±9); atoms in the order of the SMILES, hydrogens last

CSc1cc(C(F)F)no1:

Energy above the relaxed shape: 1244 meV

atom x y z Fx Fy Fz
C1 0.245 -1.863 2.254 86 -656 785
S2 1.374 -2.113 0.875 67 -1107 1441
C3 0.698 -0.837 0.107 3836 541 -6454
C4 -0.137 0.141 -0.009 -2876 1666 1974
C5 -0.001 0.870 -1.217 467 91 -828
C6 -0.784 2.047 -1.688 -11 -163 181
F7 -2.100 1.726 -1.754 -83 39 -10
F8 -0.672 3.063 -0.797 -32 98 42
N9 0.948 0.410 -1.987 -74 -1041 1543
O10 1.488 -0.670 -1.294 -900 -34 1389
H11 0.408 -0.890 2.710 38 -9 -29
H12 -0.786 -1.967 1.929 22 -20 -37
H13 0.476 -2.643 2.974 -126 59 125
H14 -0.832 0.306 0.791 -446 561 -114
H15 -0.453 2.392 -2.663 32 -26 -7